**Conformers (calculated, gas phase, atoms numbered as in the SMILES, hydrogens last, machine-learned potential, ±0.1 kcal/mol)**

N[C@@H]1CN[C@H]([C@H](O)S(N)(=O)=O)O1:

conformer: shape | ΔE (kcal/mol)
1: H13-N1-C2-C3 -71°; N4-C5-C6-O7 -39°; C5-C6-O7-H21 -44°; C5-C6-S8-N9 -164°; C6-S8-N9-H22 -108°; hydrogen bond N4-H···O7 2.18 Å; hydrogen bond O7-H···N1 1.86 Å | 0.00
2: H13-N1-C2-C3 -180°; N4-C5-C6-O7 32°; C5-C6-O7-H21 -28°; C5-C6-S8-N9 166°; C6-S8-N9-H22 72°; hydrogen bond O7-H···N4 1.96 Å | 0.16
3: H13-N1-C2-C3 -48°; N4-C5-C6-O7 -61°; C5-C6-O7-H21 -43°; C5-C6-S8-N9 77°; C6-S8-N9-H22 71°; hydrogen bond O7-H···N1 1.90 Å | 0.61
4: H13-N1-C2-C3 64°; N4-C5-C6-O7 60°; C5-C6-O7-H21 -52°; C5-C6-S8-N9 -171°; C6-S8-N9-H22 129°; hydrogen bond N1-H···O10 2.22 Å | 0.93
5: H13-N1-C2-C3 176°; N4-C5-C6-O7 -69°; C5-C6-O7-H21 -54°; C5-C6-S8-N9 -167°; C6-S8-N9-H22 -110° | 1.45

COC(=O)c1c(N)cccc1N(C)C:

1: C1-O2-C3-O4 2°; O2-C3-C5-C6 -139°; C5-C6-N7-H18 -27°; C10-C11-N12-C13 -131°; hydrogen bond N7-H···O4 1.99 Å | 0.00
2: C1-O2-C3-O4 -2°; O2-C3-C5-C6 138°; C5-C6-N7-H18 166°; C10-C11-N12-C13 126°; hydrogen bond N7-H···O4 1.99 Å | 0.00
3: C1-O2-C3-O4 -2°; O2-C3-C5-C6 146°; C5-C6-N7-H18 -6°; C10-C11-N12-C13 -10°; hydrogen bond N7-H···O4 1.90 Å | 0.42
4: C1-O2-C3-O4 170°; O2-C3-C5-C6 114°; C5-C6-N7-H18 34°; C10-C11-N12-C13 115°; hydrogen bond N7-H···O4 2.24 Å | 4.04